Calculated electron affinities of radicals (isolated molecules, 298.15 K, ±1.9 kJ/mol):

| radical | anion | electron affinity (kJ/mol) |
| --- | --- | --- |
| CN=NCC[O] | CN=NCC[O-] | 199.9 |
| CN=NC[N]C(C)=O | CN=NC[N-]C(C)=O | 276.6 |
| [CH2]C(=O)NCN=NC | [CH2-]C(=O)NCN=NC | 162.6 |